**Bonds broken and formed (computed, isolated molecules, 298.15 K, bond dissociation enthalpies in kJ/mol, machine-learned potential, ±1.8 kJ/mol)**

c1ccoc1 + Cl → Clc1ccco1 + [H][H]: ΔH 74.3 kJ/mol
  broken: C-H in c1ccoc1 501.7, Cl-H in Cl 431.1
  formed: C-Cl in Clc1ccco1 423.1, H-H in [H][H] 435.4